# Conformers (calculated, gas phase, atoms numbered as in the SMILES, hydrogens last, from a machine-learned potential, ±0.1 kcal/mol)

## NC(=O)c1sc(Cl)cc1Cc1nnns1

conformer,shape,relative energy (kcal/mol)
1,H16-N1-C2-O3 6°; N1-C2-C4-S5 -18°; C8-C9-C10-C11 -89°; C9-C10-C11-N12 100°,0.00
2,H16-N1-C2-O3 154°; N1-C2-C4-S5 158°; C8-C9-C10-C11 -87°; C9-C10-C11-N12 -77°; hydrogen bond N1-H···N12 2.05 Å,0.89

## NC(=O)c1sccc1Cl

conformer,shape,relative energy (kcal/mol)
1,H10-N1-C2-O3 -1°; N1-C2-C4-S5 180°,0.00
2,H10-N1-C2-O3 1°; N1-C2-C4-S5 0°,4.14

## NC(=O)c1scnc1C(=O)/C(=N/O)c1cc(NC/C=N\O)ns1

conformer,shape,relative energy (kcal/mol)
1,H24-N1-C2-O3 174°; N1-C2-C4-S5 168°; N7-C8-C9-O10 -148°; C8-C9-C11-N12 42°; C11-N12-O13-H27 179°; hydrogen bond N1-H···O10 1.85 Å,0.00
2,H24-N1-C2-O3 178°; N1-C2-C4-S5 178°; N7-C8-C9-O10 -174°; C8-C9-C11-N12 -107°; C11-N12-O13-H27 -179°; hydrogen bond N1-H···O10 1.81 Å,0.50
3,H24-N1-C2-O3 178°; N1-C2-C4-S5 176°; N7-C8-C9-O10 -167°; C8-C9-C11-N12 77°; C11-N12-O13-H27 179°; hydrogen bond N1-H···O10 1.82 Å,0.65
4,H24-N1-C2-O3 0°; N1-C2-C4-S5 177°; N7-C8-C9-O10 -171°; C8-C9-C11-N12 -113°; C11-N12-O13-H27 179°; hydrogen bond N1-H···O10 1.81 Å,3.60
5,H24-N1-C2-O3 -1°; N1-C2-C4-S5 173°; N7-C8-C9-O10 -165°; C8-C9-C11-N12 -117°; C11-N12-O13-H27 179°; hydrogen bond N1-H···O10 1.82 Å,4.28

## NC(=O)c1scnc1C(=O)/C(=N\O)c1cc(NC/C=N\O)ns1

conformer,shape,relative energy (kcal/mol)
1,H24-N1-C2-O3 -1°; N1-C2-C4-S5 -177°; N7-C8-C9-O10 170°; C8-C9-C11-N12 -78°; C11-N12-O13-H27 180°; hydrogen bond N1-H···O10 1.82 Å,0.00
2,H24-N1-C2-O3 0°; N1-C2-C4-S5 -175°; N7-C8-C9-O10 169°; C8-C9-C11-N12 -75°; C11-N12-O13-H27 180°; hydrogen bond N1-H···O10 1.82 Å; hydrogen bond N17-H···O21 2.23 Å,1.08
3,H24-N1-C2-O3 0°; N1-C2-C4-S5 176°; N7-C8-C9-O10 -168°; C8-C9-C11-N12 75°; C11-N12-O13-H27 180°; hydrogen bond N1-H···O10 1.82 Å,1.66
4,H24-N1-C2-O3 0°; N1-C2-C4-S5 178°; N7-C8-C9-O10 -172°; C8-C9-C11-N12 80°; C11-N12-O13-H27 -179°; hydrogen bond N1-H···O10 1.82 Å; hydrogen bond N17-H···O21 2.29 Å,1.95

## NC(=O)c1scnc1/N=N/[C@H]1CCC[C@]23SCN[C@@H]2CCC[C@@H]13

conformer,shape,relative energy (kcal/mol)
1,H24-N1-C2-O3 179°; N1-C2-C4-S5 180°; N7-C8-N9-N10 9°; N9-N10-C11-C12 149°; hydrogen bond N1-H···N9 2.08 Å,0.00
2,H24-N1-C2-O3 2°; N1-C2-C4-S5 180°; N7-C8-N9-N10 12°; N9-N10-C11-C12 147°; hydrogen bond N1-H···N9 2.07 Å,2.73
3,H24-N1-C2-O3 1°; N1-C2-C4-S5 180°; N7-C8-N9-N10 4°; N9-N10-C11-C12 128°; hydrogen bond N1-H···N9 2.08 Å,2.87
4,H24-N1-C2-O3 -179°; N1-C2-C4-S5 -179°; N7-C8-N9-N10 -7°; N9-N10-C11-C12 111°; hydrogen bond N1-H···N9 2.08 Å,5.19

## NC(=O)c1sncc1CC(=O)c1cccc2nnsc12

conformer,shape,relative energy (kcal/mol)
1,H21-N1-C2-O3 5°; N1-C2-C4-S5 -26°; C7-C8-C9-C10 -53°; C8-C9-C10-O11 92°; C9-C10-C12-C13 -1°,0.00
2,H21-N1-C2-O3 7°; N1-C2-C4-S5 159°; C7-C8-C9-C10 -91°; C8-C9-C10-O11 -81°; C9-C10-C12-C13 2°; hydrogen bond N1-H···O11 1.94 Å,0.47
3,H21-N1-C2-O3 160°; N1-C2-C4-S5 162°; C7-C8-C9-C10 -93°; C8-C9-C10-O11 -85°; C9-C10-C12-C13 3°; hydrogen bond N1-H···O11 1.93 Å,0.47
4,H21-N1-C2-O3 9°; N1-C2-C4-S5 147°; C7-C8-C9-C10 -97°; C8-C9-C10-O11 -26°; C9-C10-C12-C13 0°; hydrogen bond N1-H···O11 2.01 Å,1.55